**Conformers, computed (isolated molecules, atoms numbered as in the SMILES, hydrogens last, ±0.1 kcal/mol)**

O=C(O)[C@@]12CCCC[C@H]1OCNC2:

conformer  shape                                                                                                                                                                                       relative energy (kcal/mol)
1          O1-C2-O3-H14 -179°; O1-C2-C4-C5 30°; C2 on C4 axial; C13 on C4 equatorial; O10 on C9 equatorial; C2 on C4 axial; C5 on C4 equatorial; C8 on C9 equatorial; hydrogen bond O3-H···O10 1.76 Å  0.00
2          O1-C2-O3-H14 1°; O1-C2-C4-C5 114°; C2 on C4 axial; C13 on C4 equatorial; O10 on C9 equatorial; C2 on C4 axial; C5 on C4 equatorial; C8 on C9 equatorial                                     2.51
3          O1-C2-O3-H14 174°; O1-C2-C4-C5 31°; C2 on C4 axial; C13 on C4 equatorial; O10 on C9 equatorial; C2 on C4 axial; C5 on C4 equatorial; C8 on C9 equatorial; hydrogen bond O3-H···O10 1.83 Å   3.54
4          O1-C2-O3-H14 -180°; O1-C2-C4-C5 29°; hydrogen bond O3-H···O10 1.77 Å                                                                                                                        5.74
5          O1-C2-O3-H14 2°; O1-C2-C4-C5 60°; C2 on C4 axial; C13 on C4 equatorial; O10 on C9 equatorial; C2 on C4 axial; C5 on C4 equatorial; C8 on C9 equatorial                                      6.55

O=C(O)[C@@]12CCCC[C@@H]3CNCS[C@@]31CC[C@@H](F)C2:

conformer  shape                                                                                                                                                                                       relative energy (kcal/mol)
1          O1-C2-O3-H20 -3°; O1-C2-C4-C5 -121°; C2 on C4 axial; C5 on C4 equatorial; S13 on C14 axial; C9 on C14 equatorial; F18 on C17 axial; C8 on C9 axial; C15 on C14 axial; C4 on C14 equatorial  0.00
2          O1-C2-O3-H20 4°; O1-C2-C4-C5 48°; C2 on C4 axial; C5 on C4 equatorial; S13 on C14 axial; C9 on C14 equatorial; F18 on C17 axial; C8 on C9 axial; C15 on C14 axial; C4 on C14 equatorial     2.04
3          O1-C2-O3-H20 -3°; O1-C2-C4-C5 -122°; C2 on C4 axial; C5 on C4 equatorial; S13 on C14 axial; C9 on C14 equatorial; F18 on C17 axial; C8 on C9 axial; C15 on C14 axial; C4 on C14 equatorial  2.94
4          O1-C2-O3-H20 3°; O1-C2-C4-C5 48°; C2 on C4 axial; C5 on C4 equatorial; S13 on C14 axial; C9 on C14 equatorial; F18 on C17 axial; C8 on C9 axial; C15 on C14 axial; C4 on C14 equatorial     4.99

O=C(O)[C@@]12CCCC[C@@H]3CNCS[C@@]31CC[C@H](F)C2:

conformer  shape                                                                                                                                                                                             relative energy (kcal/mol)
1          O1-C2-O3-H20 0°; O1-C2-C4-C5 -129°; C2 on C4 axial; C5 on C4 equatorial; S13 on C14 axial; C9 on C14 equatorial; F18 on C17 equatorial; C8 on C9 axial; C15 on C14 axial; C4 on C14 equatorial    0.00
2          O1-C2-O3-H20 0°; O1-C2-C4-C5 45°; C2 on C4 axial; C5 on C4 equatorial; S13 on C14 axial; C9 on C14 equatorial; F18 on C17 equatorial; C8 on C9 axial; C15 on C14 axial; C4 on C14 equatorial      2.26
3          O1-C2-O3-H20 178°; O1-C2-C4-C5 -129°; C2 on C4 axial; C5 on C4 equatorial; S13 on C14 axial; C9 on C14 equatorial; F18 on C17 equatorial; C8 on C9 axial; C15 on C14 axial; C4 on C14 equatorial  4.62
4          O1-C2-O3-H20 0°; O1-C2-C4-C5 -134°                                                                                                                                                                5.39
5          O1-C2-O3-H20 0°; O1-C2-C4-C5 37°                                                                                                                                                                  6.46

O=C(O)[C@@]12CCCC[C@@H]3CNCS[C@]31CC[C@H](F)C2:

conformer  shape                               relative energy (kcal/mol)
1          O1-C2-O3-H20 -1°; O1-C2-C4-C5 -91°  0.00
2          O1-C2-O3-H20 3°; O1-C2-C4-C5 93°    1.00
3          O1-C2-O3-H20 -1°; O1-C2-C4-C5 120°  1.15
4          O1-C2-O3-H20 -3°; O1-C2-C4-C5 -49°  1.56

O=C(O)[C@@]12CCCC[C@H]3CNCS[C@@]31CC[C@@H](F)C2:

conformer  shape                                                                                                                                                                                            relative energy (kcal/mol)
1          O1-C2-O3-H20 -4°; O1-C2-C4-C5 -132°; C2 on C4 axial; C5 on C4 equatorial; S13 on C14 axial; C9 on C14 equatorial; F18 on C17 axial; C8 on C9 equatorial; C15 on C14 axial; C4 on C14 equatorial  0.00
2          O1-C2-O3-H20 -5°; O1-C2-C4-C5 -131°                                                                                                                                                              1.46
3          O1-C2-O3-H20 -4°; O1-C2-C4-C5 -118°                                                                                                                                                              1.58
4          O1-C2-O3-H20 4°; O1-C2-C4-C5 46°; C2 on C4 axial; C5 on C4 equatorial; S13 on C14 axial; C9 on C14 equatorial; F18 on C17 axial; C8 on C9 equatorial; C15 on C14 axial; C4 on C14 equatorial     2.26
5          O1-C2-O3-H20 -4°; O1-C2-C4-C5 -132°; C2 on C4 axial; C5 on C4 equatorial; S13 on C14 axial; C9 on C14 equatorial; F18 on C17 axial; C8 on C9 equatorial; C15 on C14 axial; C4 on C14 equatorial  2.92

O=C(O)[C@@]12CCCCC[C@@H]1CCC2:

conformer  shape                               relative energy (kcal/mol)
1          O1-C2-O3-H14 0°; O1-C2-C4-C5 -125°  0.00
2          O1-C2-O3-H14 0°; O1-C2-C4-C5 119°   0.57
3          O1-C2-O3-H14 0°; O1-C2-C4-C5 -21°   0.84
4          O1-C2-O3-H14 1°; O1-C2-C4-C5 -99°   1.07
5          O1-C2-O3-H14 0°; O1-C2-C4-C5 71°    1.64